Reaction energies, calculated (gas phase, 298.15 K, ±0.8 kcal/mol)

reaction: type; ΔH (kcal/mol); Gibbs energy of reaction (kcal/mol)
- COc1ccc(CCCN)cc1 + O[N+](=O)[O-] = COc1ccc(CCCN)c([N+](=O)[O-])c1 + O: nitration of the aromatic ring with nitric acid; -28.5; -26.8